# Computed conformers of C=C[C@]1([C@H](C)CO)[C@H](COCO)[C@@H]1[N+](=O)[O-] (isolated molecules, atoms numbered as in the SMILES, hydrogens last, machine-learned potential, ±0.4 kJ/mol)

conformer	shape	ΔE (kJ/mol)
1	C1-C2-C3-C4 88°; C2-C3-C4-C5 54°; C3-C4-C6-O7 -63°; C4-C6-O7-H26 66°; C3-C8-C9-O10 86°; hydrogen bond O7-H···O10 2.14 Å	0.0
2	C1-C2-C3-C4 -92°; C2-C3-C4-C5 62°; C3-C4-C6-O7 -63°; C4-C6-O7-H26 67°; C3-C8-C9-O10 80°; hydrogen bond O7-H···O10 2.06 Å	4.0
3	C1-C2-C3-C4 -91°; C2-C3-C4-C5 66°; C3-C4-C6-O7 -60°; C4-C6-O7-H26 66°; C3-C8-C9-O10 -147°	13.9
4	C1-C2-C3-C4 -91°; C2-C3-C4-C5 65°; C3-C4-C6-O7 -169°; C4-C6-O7-H26 -176°; C3-C8-C9-O10 84°	16.1
5	C1-C2-C3-C4 91°; C2-C3-C4-C5 58°; C3-C4-C6-O7 -169°; C4-C6-O7-H26 -175°; C3-C8-C9-O10 -143°	19.2